Bond strengths of Nc1cc[nH]c(=O)n1 (calculated, gas phase, 298.15 K, ±0.5 kcal/mol)

| bond | radicals formed | bond dissociation enthalpy (kcal/mol) |
| --- | --- | --- |
| N-H | NC1=NC(=O)[N]C=C1 + [H] | 102.8 |
| N-H | [NH]c1cc[nH]c(=O)n1 + [H] | 105.7 |
| C-N | [NH2] + O=c1n[c]cc[nH]1 | 107.1 |
| C-H | Nc1c[c][nH]c(=O)n1 + [H] | 112.1 |
| C-H | Nc1[c]c[nH]c(=O)n1 + [H] | 116.5 |